# Calculated bond lengths and angles (isolated molecules, atoms numbered as in the SMILES, hydrogens last)

## C[S@@](=O)/C=C/C=C/C=C/[Si](C)(C)C

bond: length (Å)
- C1-S2: 1.800
- S2=O3: 1.480
- S2-C4: 1.771
- C4=C5: 1.339
- C5-C6: 1.446
- C6=C7: 1.348
- C7-C8: 1.448
- C8=C9: 1.348
- C9-Si10: 1.862
- Si10-C11: 1.867
- Si10-C12: 1.868
- Si10-C13: 1.869
- C1-H14: 1.088
- C1-H15: 1.087
- C1-H16: 1.089
- C4-H17: 1.084
- C5-H18: 1.086
- C6-H19: 1.085
- C7-H20: 1.085
- C8-H21: 1.087
- C9-H22: 1.090
- C11-H23: 1.091
- C11-H24: 1.091
- C11-H25: 1.091
- C12-H26: 1.091
- C12-H27: 1.091
- C12-H28: 1.090
- C13-H29: 1.091
- C13-H30: 1.090
- C13-H31: 1.091

angle: value (degrees)
- C1-S2-O3: 106.8
- C1-S2-C4: 96.1
- O3-S2-C4: 107.4
- S2-C4-C5: 119.4
- C4-C5-C6: 124.0
- C5-C6-C7: 122.9
- C6-C7-C8: 123.6
- C7-C8-C9: 124.2
- C8-C9-Si10: 124.6
- C9-Si10-C11: 109.3
- C9-Si10-C12: 109.1
- C9-Si10-C13: 109.2
- C11-Si10-C12: 110.1
- C11-Si10-C13: 109.9

## C[S@@](=O)/C=C/C=C\C=C\[Si](C)(C)C

bond: length (Å)
- C1-S2: 1.800
- S2=O3: 1.481
- S2-C4: 1.771
- C4=C5: 1.339
- C5-C6: 1.448
- C6=C7: 1.351
- C7-C8: 1.451
- C8=C9: 1.348
- C9-Si10: 1.864
- Si10-C11: 1.869
- Si10-C12: 1.868
- Si10-C13: 1.866
- C1-H14: 1.088
- C1-H15: 1.089
- C1-H16: 1.087
- C4-H17: 1.084
- C5-H18: 1.084
- C6-H19: 1.084
- C7-H20: 1.084
- C8-H21: 1.084
- C9-H22: 1.090
- C11-H23: 1.091
- C11-H24: 1.091
- C11-H25: 1.090
- C12-H26: 1.091
- C12-H27: 1.091
- C12-H28: 1.090
- C13-H29: 1.091
- C13-H30: 1.091
- C13-H31: 1.091

angle: value (degrees)
- C1-S2-O3: 106.7
- C1-S2-C4: 96.0
- O3-S2-C4: 107.3
- S2-C4-C5: 119.2
- C4-C5-C6: 123.4
- C5-C6-C7: 125.1
- C6-C7-C8: 126.1
- C7-C8-C9: 123.5
- C8-C9-Si10: 124.0
- C9-Si10-C11: 108.7
- C9-Si10-C12: 109.3
- C9-Si10-C13: 109.1
- C11-Si10-C12: 109.3
- C11-Si10-C13: 110.1

## O=C(O)CC1=CCC[C@@H]1c1ccco1

bond: length (Å)
- O1=C2: 1.203
- C2-O3: 1.349
- C2-C4: 1.507
- C4-C5: 1.490
- C5=C6: 1.333
- C6-C7: 1.504
- C7-C8: 1.537
- C8-C9: 1.542
- C9-C10: 1.485
- C10:C11: 1.358
- C11:C12: 1.434
- C12:C13: 1.353
- C13:O14: 1.361
- C9-C5: 1.519
- O14:C10: 1.366
- O3-H15: 0.965
- C4-H16: 1.093
- C4-H17: 1.090
- C6-H18: 1.082
- C7-H19: 1.090
- C7-H20: 1.094
- C8-H21: 1.088
- C8-H22: 1.090
- C9-H23: 1.093
- C11-H24: 1.076
- C12-H25: 1.075
- C13-H26: 1.074

angle: value (degrees)
- O1-C2-O3: 122.5
- O1-C2-C4: 126.5
- O3-C2-C4: 111.0
- C2-C4-C5: 113.3
- C4-C5-C6: 127.0
- C4-C5-C9: 121.9
- C6-C5-C9: 111.1
- C5-C6-C7: 112.0
- C6-C7-C8: 102.6
- C7-C8-C9: 105.0
- C8-C9-C10: 115.0
- C8-C9-C5: 102.4
- C10-C9-C5: 113.6
- C9-C10-C11: 133.1

## CC(C)C1(C(=O)O)CC1

bond: length (Å)
- C1-C2: 1.525
- C2-C3: 1.525
- C2-C4: 1.518
- C4-C5: 1.483
- C5=O6: 1.206
- C5-O7: 1.356
- C4-C8: 1.516
- C8-C9: 1.491
- C9-C4: 1.516
- C1-H10: 1.091
- C1-H11: 1.090
- C1-H12: 1.088
- C2-H13: 1.095
- C3-H14: 1.091
- C3-H15: 1.090
- C3-H16: 1.088
- O7-H17: 0.965
- C8-H18: 1.080
- C8-H19: 1.078
- C9-H20: 1.078
- C9-H21: 1.080

angle: value (degrees)
- C1-C2-C3: 111.7
- C1-C2-C4: 112.3
- C3-C2-C4: 112.4
- C2-C4-C5: 117.5
- C2-C4-C8: 117.1
- C2-C4-C9: 117.3
- C5-C4-C8: 116.5
- C5-C4-C9: 116.5
- C8-C4-C9: 58.9
- C4-C5-O6: 125.8
- C4-C5-O7: 112.9
- O6-C5-O7: 121.3
- C4-C8-C9: 60.5
- C8-C9-C4: 60.5

## CO[C@@H]1OCC[C@](Br)(B(O)O)[C@H]1C(F)(F)F

bond: length (Å)
- C1-O2: 1.420
- O2-C3: 1.377
- C3-O4: 1.411
- O4-C5: 1.418
- C5-C6: 1.516
- C6-C7: 1.534
- C7-Br8: 1.985
- C7-B9: 1.599
- B9-O10: 1.351
- B9-O11: 1.359
- C7-C12: 1.536
- C12-C13: 1.524
- C13-F14: 1.336
- C13-F15: 1.331
- C13-F16: 1.347
- C12-C3: 1.527
- C1-H17: 1.085
- C1-H18: 1.093
- C1-H19: 1.089
- C3-H20: 1.100
- C5-H21: 1.087
- C5-H22: 1.095
- C6-H23: 1.090
- C6-H24: 1.093
- O10-H25: 0.962
- O11-H26: 0.960
- C12-H27: 1.093

angle: value (degrees)
- C1-O2-C3: 112.9
- O2-C3-O4: 108.5
- O2-C3-C12: 108.2
- O4-C3-C12: 109.8
- C3-O4-C5: 112.0
- O4-C5-C6: 110.1
- C5-C6-C7: 112.2
- C6-C7-Br8: 107.4
- C6-C7-B9: 109.2
- C6-C7-C12: 108.5
- Br8-C7-B9: 108.5
- Br8-C7-C12: 110.5
- B9-C7-C12: 112.6
- C7-B9-O10: 125.2

## FC(F)c1cccc2ncnc(/C=C/c3csnn3)c12

bond: length (Å)
- F1-C2: 1.357
- C2-F3: 1.364
- C2-C4: 1.506
- C4:C5: 1.374
- C5:C6: 1.409
- C6:C7: 1.366
- C7:C8: 1.415
- C8:N9: 1.360
- N9:C10: 1.308
- C10:N11: 1.348
- N11:C12: 1.323
- C12-C13: 1.470
- C13=C14: 1.341
- C14-C15: 1.453
- C15:C16: 1.374
- C16:S17: 1.682
- S17:N18: 1.692
- N18:N19: 1.279
- C12:C20: 1.435
- C20:C4: 1.430
- C20:C8: 1.421
- N19:C15: 1.375
- C2-H21: 1.087
- C5-H22: 1.079
- C6-H23: 1.080
- C7-H24: 1.080
- C10-H25: 1.082
- C13-H26: 1.079
- C14-H27: 1.082
- C16-H28: 1.076

angle: value (degrees)
- F1-C2-F3: 106.3
- F1-C2-C4: 110.4
- F3-C2-C4: 110.2
- C2-C4-C5: 117.0
- C2-C4-C20: 123.2
- C5-C4-C20: 119.8
- C4-C5-C6: 121.5
- C5-C6-C7: 120.0
- C6-C7-C8: 120.0
- C7-C8-N9: 116.9
- C7-C8-C20: 120.6
- N9-C8-C20: 122.5
- C8-N9-C10: 116.0
- N9-C10-N11: 127.1